Calculated vibrations (gas phase, harmonic)

Nc1ccc(CC(=O)NO)cc1, C8H10N2O2

Harmonic vibrations (cm^-1): 32, 42, 59, 163, 212, 274, 284, 294, 355, 368, 398, 407, 419, 488, 508, 557, 614, 626, 654, 663, 743, 804, 834, 841, 866, 935, 956, 974, 977, 1035, 1091, 1096, 1144, 1201, 1202, 1232, 1271, 1310, 1332, 1341, 1359, 1438, 1471, 1472, 1562, 1576, 1632, 1658, 1676, 1715, 3061, 3110, 3167, 3171, 3184, 3187, 3565, 3574, 3638, 3677
Zero-point energy: 110.8 kcal/mol
Entropy at 298.15 K (vibrations below 60 cm^-1 counted as 60): 439.7 J/(mol K)
Rotational constants (GHz): 2.170, 0.468, 0.447

C=C[C@H](OC/C=C/c1ccncc1)C(C)=O, C13H15NO2

Harmonic vibrations (cm^-1): 14, 19, 50, 57, 78, 95, 114, 135, 144, 197, 219, 223, 274, 286, 327, 384, 412, 459, 504, 506, 522, 572, 609, 654, 677, 706, 737, 787, 820, 850, 875, 880, 945, 952, 978, 982, 999, 1003, 1008, 1010, 1023, 1032, 1041, 1055, 1091, 1108, 1154, 1186, 1222, 1244, 1253, 1265, 1272, 1282, 1315, 1319, 1330, 1359, 1369, 1397, 1434, 1444, 1448, 1466, 1477, 1512, 1532, 1601, 1645, 1690, 1715, 1776, 2970, 3004, 3012, 3050, 3119, 3160, 3164, 3169, 3171, 3174, 3178, 3179, 3191, 3200, 3256
Zero-point energy: 158.8 kcal/mol
Entropy at 298.15 K (vibrations below 60 cm^-1 counted as 60): 541.0 J/(mol K)
Rotational constants (GHz): 1.233, 0.202, 0.190

OC[C@H]1CN[C@@](C#CC2CCCCC2)(O[C@H]2CCCCCN2)C1, C19H32N2O2

Harmonic vibrations (cm^-1): 7, 21, 29, 34, 40, 49, 79, 111, 112, 118, 157, 170, 196, 213, 230, 243, 251, 260, 272, 308, 323, 338, 344, 374, 390, 415, 418, 437, 442, 479, 494, 508, 540, 563, 568, 593, 637, 689, 702, 728, 735, 768, 798, 810, 825, 844, 852, 858, 876, 879, 882, 897, 902, 914, 929, 941, 949, 991, 1002, 1018, 1026, 1039, 1042, 1051, 1054, 1055, 1065, 1069, 1083, 1105, 1117, 1124, 1128, 1138, 1142, 1151, 1160, 1170, 1173, 1197, 1213, 1236, 1252, 1253, 1256, 1260, 1274, 1293, 1296, 1303, 1307, 1314, 1319, 1322, 1323, 1355, 1356, 1358, 1359, 1373, 1374, 1385, 1385, 1388, 1390, 1394, 1401, 1404, 1405, 1427, 1445, 1454, 1478, 1484, 1487, 1489, 1491, 1491, 1492, 1496, 1496, 1506, 1509, 1510, 1523, 1525, 2294, 2981, 3001, 3011, 3012, 3023, 3025, 3025, 3030, 3031, 3034, 3035, 3040, 3042, 3049, 3062, 3066, 3069, 3074, 3074, 3076, 3079, 3079, 3080, 3082, 3083, 3086, 3091, 3125, 3126, 3476, 3573, 3859
Zero-point energy: 312.1 kcal/mol
Entropy at 298.15 K (vibrations below 60 cm^-1 counted as 60): 660.2 J/(mol K)
Rotational constants (GHz): 0.251, 0.196, 0.126

O=C(Nc1c[nH]nn1)OC(=O)c1ccncc1F, C9H6FN5O3

Harmonic vibrations (cm^-1): 17, 25, 54, 69, 82, 114, 132, 171, 202, 249, 296, 361, 366, 372, 426, 444, 517, 544, 568, 587, 644, 659, 671, 680, 716, 727, 760, 796, 799, 821, 849, 867, 897, 940, 956, 988, 997, 1047, 1072, 1078, 1120, 1136, 1189, 1212, 1238, 1269, 1278, 1307, 1318, 1338, 1361, 1452, 1488, 1522, 1578, 1615, 1641, 1648, 1776, 1842, 3192, 3196, 3220, 3323, 3538, 3670
Zero-point energy: 101.5 kcal/mol
Entropy at 298.15 K (vibrations below 60 cm^-1 counted as 60): 512.8 J/(mol K)
Rotational constants (GHz): 1.457, 0.177, 0.159